Reaction thermochemistry (calculated, isolated molecules, 298.15 K, ±0.02 to 0.05 eV)

reaction                                                                                                                                 reaction enthalpy (eV)  ΔG (eV)
CSCC(=O)CCl + OO (hydrogen peroxide) ⇌ CS(=O)CC(=O)CCl + O (water)                                                                       -2.248                  -2.166
CSCC(=O)CCl + CN (methylamine) ⇌ CN=C(CCl)CSC + O (water)                                                                                -0.076                  -0.032
CP(C)C[Si](C)(C)c1cnc2ccc3c(CO)nsc3c2c1 + O[N+](=O)[O-] (nitric acid) ⇌ CP(C)C[Si](C)(C)c1cnc2ccc3c(CO)nsc3c2c1[N+](=O)[O-] + O (water)  -1.072                  -0.988
CP(C)C[Si](C)(C)c1cnc2ccc3c(CO)nsc3c2c1 + ClCl (chlorine) ⇌ CP(C)C[Si](C)(C)c1cnc2cc(Cl)c3c(CO)nsc3c2c1 + Cl (hydrogen chloride)         -1.168                  -1.130
O=CCC(=O)Nc1cccc(C(F)(F)F)c1 + OO (hydrogen peroxide) ⇌ O=C(O)CC(=O)Nc1cccc(C(F)(F)F)c1 + O (water)                                      -3.844                  -3.776
O=CCC(=O)Nc1cccc(C(F)(F)F)c1 + NO (hydroxylamine) ⇌ O=C(CC=NO)Nc1cccc(C(F)(F)F)c1 + O (water)                                            -0.598                  -0.507
O=CCNC(=O)NCBr + C (methane) ⇌ C=O (formaldehyde) + CCNC(=O)NCBr                                                                         0.459                   0.411
O=CCNC(=O)NCBr + CN (methylamine) ⇌ CN=CCNC(=O)NCBr + O (water)                                                                          -0.273                  -0.211
NCCc1ccc([N+](=O)[O-])cc1 + C (methane) ⇌ CCc1ccc([N+](=O)[O-])cc1 + CN (methylamine)                                                    0.230                   0.134
NCCc1ccc([N+](=O)[O-])cc1 + ClCl (chlorine) ⇌ NCCc1ccc([N+](=O)[O-])cc1Cl + Cl (hydrogen chloride)                                       -1.233                  -1.200
C=CCC(C#N)CCC + O (water) ⇌ CCCC(C#N)CCCO                                                                                                -0.366                  0.121
C=CCC(C#N)CCC + Br (hydrogen bromide) ⇌ CCCC(C#N)CC(C)Br                                                                                 -0.865                  -0.367